Enthalpies of homolysis, calculated (gas phase, 298.15 K, some bonds left out, from a machine-learned potential, ±0.02 eV):

**CC(N)C(=O)OCC(C)(C)C**

bond	radicals formed	enthalpy of homolysis (eV)
C-C	[CH3] (methyl radical) + CC(C)(C)COC(=O)[CH]N	3.097
C-N	C[CH]C(=O)OCC(C)(C)C + [NH2] (amino radical)	3.468
C-C	C[CH]N + CC(C)(C)CO[C]=O	3.735
C-O	CC(N)[C]=O + CC(C)(C)C[O]	4.285
C-C	[CH2]OC(=O)C(C)N + C[C](C)C (tert-butyl radical)	3.806
C-C	C[C](C)COC(=O)C(C)N + [CH3] (methyl radical)	3.827
C-H	[CH2]C(N)C(=O)OCC(C)(C)C + [H] (hydrogen atom)	4.436
C-H	C[C](N)C(=O)OCC(C)(C)C + [H] (hydrogen atom)	3.433
N-H	CC([NH])C(=O)OCC(C)(C)C + [H] (hydrogen atom)	4.389
C-H	CC(N)C(=O)O[CH]C(C)(C)C + [H] (hydrogen atom)	4.285
C-H	[CH2]C(C)(C)COC(=O)C(C)N + [H] (hydrogen atom)	4.448

**OCc1ccnc(F)n1**

bond	radicals formed	enthalpy of homolysis (eV)
C-O	[OH] (hydroxyl radical) + [CH2]c1ccnc(F)n1	3.665
C-C	[CH2]O + Fc1n[c]ccn1	4.266
C-F	OCc1ccn[c]n1 + [F] (fluorine atom)	5.613
O-H	[O]Cc1ccnc(F)n1 + [H] (hydrogen atom)	4.606
C-H	O[CH]c1ccnc(F)n1 + [H] (hydrogen atom)	3.401
C-H	OCc1[c]cnc(F)n1 + [H] (hydrogen atom)	5.041
C-H	OCc1c[c]nc(F)n1 + [H] (hydrogen atom)	4.718

**Fc1ccc(C2OC2Cl)cc1**

bond	radicals formed	enthalpy of homolysis (eV)
C-F	[F] (fluorine atom) + ClC1OC1c1cc[c]cc1	5.490
C-C	Fc1cc[c]cc1 + ClC1[CH]O1	4.817
C-Cl	Fc1ccc(C2[CH]O2)cc1 + [Cl] (chlorine atom)	3.866
C-H	Fc1[c]cc(C2OC2Cl)cc1 + [H] (hydrogen atom)	5.011
C-H	Fc1c[c]c(C2OC2Cl)cc1 + [H] (hydrogen atom)	4.922
C-H	Fc1ccc([C]2OC2Cl)cc1 + [H] (hydrogen atom)	4.264
C-H	Fc1ccc(C2O[C]2Cl)cc1 + [H] (hydrogen atom)	4.429

**O=C(CO)Cc1ccncc1**

bond	radicals formed	enthalpy of homolysis (eV)
C-C	O=[C]Cc1ccncc1 + [CH2]O	3.584
C-O	[CH2]C(=O)Cc1ccncc1 + [OH] (hydroxyl radical)	3.893
C-C	O=[C]CO + [CH2]c1ccncc1	3.222
C-C	[CH2]C(=O)CO + [c]1ccncc1	4.153
C-H	O=C([CH]O)Cc1ccncc1 + [H] (hydrogen atom)	3.492
O-H	[O]CC(=O)Cc1ccncc1 + [H] (hydrogen atom)	4.642
C-H	O=C([CH]c1ccncc1)CO + [H] (hydrogen atom)	3.676
C-H	O=C(CO)Cc1[c]cncc1 + [H] (hydrogen atom)	4.911
C-H	O=C(CO)Cc1c[c]ncc1 + [H] (hydrogen atom)	4.657

**NC(=O)N1CCOC(O)C1**

bond	radicals formed	enthalpy of homolysis (eV)
C-N	[NH2] (amino radical) + O=[C]N1CCOC(O)C1	4.187
C-N	N[C]=O + OC1C[N]CCO1	3.933
C-O	NC(=O)N1C[CH]OCC1 + [OH] (hydroxyl radical)	4.377
N-H	[NH]C(=O)N1CCOC(O)C1 + [H] (hydrogen atom)	4.667
C-H	NC(=O)N1[CH]COC(O)C1 + [H] (hydrogen atom)	4.096
C-H	NC(=O)N1C[CH]OC(O)C1 + [H] (hydrogen atom)	4.233
C-H	NC(=O)N1CCO[C](O)C1 + [H] (hydrogen atom)	4.172
O-H	NC(=O)N1CCOC([O])C1 + [H] (hydrogen atom)	4.620
C-H	NC(=O)N1[CH]C(O)OCC1 + [H] (hydrogen atom)	4.063

**O=[N+]([O-])c1ncccc1C1CC1**

bond	radicals formed	enthalpy of homolysis (eV)
C-C	O=[N+]([O-])c1[c]cccn1 + [CH]1CC1	4.943
C-H	O=[N+]([O-])c1n[c]ccc1C1CC1 + [H] (hydrogen atom)	4.745
C-H	O=[N+]([O-])c1nc[c]cc1C1CC1 + [H] (hydrogen atom)	4.942
C-H	O=[N+]([O-])c1ncc[c]c1C1CC1 + [H] (hydrogen atom)	4.911
C-H	O=[N+]([O-])c1ncccc1[C]1CC1 + [H] (hydrogen atom)	4.245
C-H	O=[N+]([O-])c1ncccc1C1[CH]C1 + [H] (hydrogen atom)	4.742
C-N	O=[N+][O-] + [c]1ncccc1C1CC1	2.763